## Geometry, computed (gas phase, Å, at the energy minimum)

18
C8H8OS
C 1.5673 0.2449 0.8549
H -2.4065 -0.6141 1.6437
C -1.7383 -1.0932 -0.3928
H 0.1422 -1.2009 1.5479
C -0.4657 -0.3363 -0.3131
C 0.3926 -0.4890 0.7734
H 1.3173 1.9713 -2.0513
H -0.7671 0.6694 -2.1845
H -3.7313 -1.2848 0.5533
C -0.1184 0.5533 -1.3258
H 2.2229 0.1151 1.7049
O -1.8466 -2.2601 0.4235
H 3.9174 1.5288 0.9514
C 1.0562 1.2900 -1.2531
C 1.9063 1.1417 -0.1583
H -2.1497 -1.2117 -1.3893
C -2.6742 -1.1398 0.7352
S 3.3756 2.1154 -0.1198

Structure: Sc1ccc([C@@H]2CO2)cc1